## Calculated enthalpies of isomers (isolated molecules, 298.15 K)

### C10H13ClN2 (±1 kJ/mol)

isomer: enthalpy above the lowest of these (kJ/mol)
- C/N=C(/CN)Cc1ccc(Cl)cc1: 0.0
- C/N=C(\CN)Cc1ccc(Cl)cc1: 4.3

### C13H15Cl (±3 kJ/mol)

- C=CC[C@@H]1CC[C@H]1c1ccc(Cl)cc1: 0.0
- CC/C(=C/c1ccc(Cl)cc1)C1CC1: 1.4

### C12H17NO3 (±1.1 kJ/mol)

- CO/C(COc1ccccc1)=N/CCCO: 0.0
- CO/C(COc1ccccc1)=N\CCCO: 14.6